Vibrations, calculated (isolated molecules, harmonic)

**C[C@H](CC(F)(F)F)[C@]1(C(F)F)C[C@H](CN)CCS1, C11H18F5NS**

Vibrational wavenumbers, cm⁻¹: 32, 46, 61, 75, 89, 108, 130, 147, 171, 182, 193, 224, 240, 257, 271, 274, 289, 304, 325, 342, 395, 406, 425, 437, 466, 514, 539, 543, 559, 576, 606, 679, 703, 744, 807, 845, 852, 876, 899, 903, 936, 952, 968, 992, 1030, 1038, 1061, 1071, 1077, 1106, 1111, 1119, 1135, 1151, 1181, 1183, 1201, 1208, 1235, 1246, 1289, 1304, 1311, 1314, 1328, 1338, 1343, 1354, 1369, 1384, 1399, 1416, 1422, 1428, 1430, 1433, 1472, 1478, 1489, 1494, 1509, 1516, 1529, 1661, 2981, 3020, 3032, 3043, 3043, 3055, 3059, 3064, 3080, 3087, 3094, 3120, 3122, 3132, 3140, 3142, 3503, 3590
Zero-point energy: 7.988 eV
Entropy at 298.15 K (vibrations below 60 cm^-1 counted as 60): 580.7 J/(mol K)
Rotational constants (GHz): 0.486, 0.251, 0.216

**C[C@H](CC(F)(F)F)[C@@]1(C(F)F)C[C@H](CN)CCS1, C11H18F5NS**

Vibrational wavenumbers, cm⁻¹: 27, 49, 56, 79, 95, 115, 122, 149, 168, 171, 216, 222, 254, 257, 275, 288, 298, 307, 343, 351, 374, 400, 440, 460, 468, 502, 526, 542, 574, 587, 612, 685, 696, 752, 811, 833, 849, 863, 894, 915, 930, 942, 968, 991, 1017, 1038, 1059, 1076, 1094, 1106, 1113, 1120, 1146, 1154, 1173, 1176, 1195, 1212, 1237, 1240, 1280, 1289, 1310, 1321, 1329, 1345, 1346, 1360, 1367, 1398, 1400, 1410, 1416, 1421, 1428, 1432, 1477, 1485, 1487, 1515, 1519, 1521, 1521, 1661, 2987, 3017, 3022, 3042, 3046, 3059, 3063, 3068, 3073, 3090, 3105, 3108, 3109, 3123, 3144, 3145, 3504, 3592
Zero-point energy: 7.994 eV
Entropy at 298.15 K (vibrations below 60 cm^-1 counted as 60): 576.8 J/(mol K)
Rotational constants (GHz): 0.430, 0.308, 0.256